Vibrations (computed, isolated molecules, harmonic):

**NC(=O)C/C=N\CBr, C4H7BrN2O**

Frequencies (harmonic, cm-1): 29, 73, 85, 144, 221, 285, 374, 418, 441, 538, 585, 602, 644, 747, 851, 888, 953, 987, 1008, 1074, 1134, 1197, 1217, 1278, 1285, 1388, 1412, 1473, 1513, 1637, 1698, 1777, 3076, 3085, 3126, 3146, 3183, 3578, 3716
Zero-point energy: 72.7 kcal/mol
Entropy at 298.15 K (vibrations below 60 cm^-1 counted as 60): 400.9 J/(mol K)
Rotational constants (GHz): 2.505, 0.771, 0.622

**CC(C)c1ncnc2ccccc12, C11H12N2**

Frequencies (harmonic, cm-1): 45, 86, 168, 173, 198, 227, 260, 290, 323, 388, 447, 466, 472, 513, 542, 602, 615, 697, 719, 779, 822, 832, 856, 890, 919, 939, 976, 982, 987, 1007, 1028, 1044, 1088, 1123, 1139, 1171, 1193, 1216, 1266, 1296, 1308, 1335, 1376, 1390, 1401, 1421, 1430, 1440, 1490, 1493, 1496, 1507, 1519, 1538, 1606, 1617, 1663, 3034, 3045, 3054, 3116, 3116, 3120, 3140, 3184, 3187, 3198, 3209, 3214
Zero-point energy: 130.7 kcal/mol
Entropy at 298.15 K (vibrations below 60 cm^-1 counted as 60): 427.1 J/(mol K)
Rotational constants (GHz): 1.399, 0.681, 0.494